**Conformers, calculated (isolated molecules, atoms numbered as in the SMILES, hydrogens last, machine-learned potential, ±0.4 kJ/mol)**

O=C(N[C@H]1CCCc2cnoc21)[C@@H]1CCCCOC1:

conformer: shape | energy above the lowest (kJ/mol)
1: O1-C2-N3-C4 -5°; C2-N3-C4-C5 82°; O1-C2-C13-C14 68° | 0.0
2: O1-C2-N3-C4 -7°; C2-N3-C4-C5 82°; O1-C2-C13-C14 79° | 3.1
3: O1-C2-N3-C4 -9°; C2-N3-C4-C5 116°; O1-C2-C13-C14 -150° | 7.3
4: O1-C2-N3-C4 -10°; C2-N3-C4-C5 124°; O1-C2-C13-C14 -148° | 7.6
5: O1-C2-N3-C4 -5°; C2-N3-C4-C5 78°; O1-C2-C13-C14 53° | 8.0

O=C(N[C@H]1CCCc2ncncc21)c1nnnc2c1NCCC2:

1: O1-C2-N3-C4 2°; C2-N3-C4-C5 84°; O1-C2-C14-N15 -176°; hydrogen bond N20-H···O1 1.93 Å | 0.0
2: O1-C2-N3-C4 2°; C2-N3-C4-C5 124°; O1-C2-C14-N15 -179°; hydrogen bond N20-H···O1 1.93 Å | 0.1
3: O1-C2-N3-C4 4°; C2-N3-C4-C5 108°; O1-C2-C14-N15 -178°; hydrogen bond N20-H···O1 1.93 Å | 0.5
4: O1-C2-N3-C4 4°; C2-N3-C4-C5 93°; O1-C2-C14-N15 -179°; hydrogen bond N20-H···O1 1.93 Å | 0.7
5: O1-C2-N3-C4 -3°; C2-N3-C4-C5 -67°; O1-C2-C14-N15 179°; hydrogen bond N20-H···O1 1.93 Å | 4.8

O=C(N[C@H]1SC[C@H]1B(O)O)N[C@H]1CCCc2ncnnc21:

1: O1-C2-N3-C4 -43°; C2-N3-C4-S5 171°; C6-C7-B8-O9 -163°; C7-B8-O9-H27 0°; C7-B8-O10-H28 4°; hydrogen bond O9-H···N20 1.91 Å | 0.0
2: O1-C2-N3-C4 9°; C2-N3-C4-S5 163°; C6-C7-B8-O9 159°; C7-B8-O9-H27 -8°; C7-B8-O10-H28 2°; hydrogen bond O9-H···O1 1.83 Å | 2.8
3: O1-C2-N3-C4 -10°; C2-N3-C4-S5 152°; C6-C7-B8-O9 20°; C7-B8-O9-H27 164°; C7-B8-O10-H28 -173°; hydrogen bond N3-H···N20 2.14 Å; hydrogen bond O9-H···N19 2.16 Å | 12.1
4: O1-C2-N3-C4 16°; C2-N3-C4-S5 101°; C6-C7-B8-O9 -137°; C7-B8-O9-H27 -178°; C7-B8-O10-H28 -180°; hydrogen bond N11-H···N20 2.15 Å | 23.5
5: O1-C2-N3-C4 1°; C2-N3-C4-S5 112°; C6-C7-B8-O9 -46°; C7-B8-O9-H27 -178°; C7-B8-O10-H28 179°; hydrogen bond N3-H···O10 2.04 Å | 26.8

O=C(N[C@H]1SC[C@@H]1B(O)O)N[C@H]1CCCc2ncnnc21:

1: O1-C2-N3-C4 -145°; C2-N3-C4-S5 -71°; C6-C7-B8-O9 -51°; C7-B8-O9-H27 -179°; C7-B8-O10-H28 1°; hydrogen bond O10-H···N19 2.04 Å | 0.0
2: O1-C2-N3-C4 -5°; C2-N3-C4-S5 171°; C6-C7-B8-O9 35°; C7-B8-O9-H27 -1°; C7-B8-O10-H28 0°; hydrogen bond O10-H···O1 1.80 Å | 5.2
3: O1-C2-N3-C4 -3°; C2-N3-C4-S5 169°; C6-C7-B8-O9 -145°; C7-B8-O9-H27 0°; C7-B8-O10-H28 -1°; hydrogen bond O9-H···O1 1.80 Å | 14.3
4: O1-C2-N3-C4 -7°; C2-N3-C4-S5 -177°; C6-C7-B8-O9 -108°; C7-B8-O9-H27 -179°; C7-B8-O10-H28 -179°; hydrogen bond N3-H···N20 2.09 Å | 44.6